Relaxed molecules, calculated positions (Å). Atoms in the order of the SMILES, hydrogens last

COC(=O)c1cccc(SC)c1

atom x y z
C1 -1.652 -3.690 0.214
O2 -1.619 -2.314 -0.178
C3 -0.505 -1.663 0.189
O4 0.397 -2.187 0.797
C5 -0.512 -0.237 -0.234
C6 -1.558 0.309 -0.970
C7 -1.499 1.650 -1.335
C8 -0.416 2.432 -0.966
C9 0.636 1.884 -0.221
S10 1.954 2.969 0.196
C11 3.048 1.907 1.144
C12 0.584 0.542 0.140
H13 -1.556 -3.779 1.292
H14 -2.614 -4.064 -0.120
H15 -0.842 -4.237 -0.262
H16 -2.399 -0.306 -1.251
H17 -2.301 2.089 -1.909
H18 -0.378 3.476 -1.250
H19 3.429 1.090 0.537
H20 2.552 1.520 2.030
H21 3.877 2.542 1.448
H22 1.368 0.068 0.709

C=C[C@H](N/C=C\C1CC1)C(F)(F)F

atom x y z
C1 -1.438 -1.006 -2.831
C2 -2.203 -0.812 -1.760
C3 -1.813 0.065 -0.600
N4 -0.426 0.432 -0.633
C5 0.012 1.550 0.071
C6 1.250 1.698 0.559
C7 2.284 0.638 0.471
C8 3.043 0.240 1.703
C9 2.032 -0.707 1.121
C10 -2.188 -0.624 0.713
F11 -3.485 -0.957 0.739
F12 -1.481 -1.745 0.898
F13 -1.960 0.169 1.762
H14 -1.776 -1.639 -3.638
H15 -0.473 -0.530 -2.925
H16 -3.173 -1.287 -1.689
H17 -2.413 0.979 -0.620
H18 0.204 -0.355 -0.575
H19 -0.720 2.341 0.161
H20 1.508 2.644 1.015
H21 2.854 0.600 -0.451
H22 4.088 -0.009 1.600
H23 2.777 0.740 2.622
H24 1.102 -0.826 1.659
H25 2.396 -1.593 0.625